Computed positions (Å) and forces (eV/Å, ±0.009), distorted molecules. Atoms in the order of the SMILES, hydrogens last

**CC(=O)OC(=C=O)CCC(=O)O**

Energy above the relaxed shape: 0.526 eV

atom  x (Å)   y (Å)   z (Å)   Fx (eV/Å)  Fy (eV/Å)  Fz (eV/Å)
C1    -2.086  1.706   -0.880  0.842      -0.513     -0.346
C2    -1.134  1.154   0.092   -0.159     -2.783     3.494
O3    -1.371  0.372   1.056   0.381      2.459      -3.138
O4    0.108   1.569   -0.178  1.123      0.143      0.223
C5    1.154   0.984   0.577   -0.490     -0.173     -0.528
C6    1.613   1.602   1.632   0.324      2.245      2.801
O7    1.971   2.200   2.605   -0.570     -1.498     -2.266
C8    1.787   -0.272  0.130   -0.230     -0.886     -2.089
C9    1.006   -1.573  0.368   -0.101     0.564      1.000
C10   -0.135  -1.778  -0.586  0.501      -0.753     2.735
O11   -0.368  -1.145  -1.546  -0.463     1.448      -2.556
O12   -0.903  -2.775  -0.150  -2.130     -0.820     -1.644
H13   -1.916  2.734   -1.054  0.196      1.093      -0.036
H14   -3.039  1.523   -0.528  -1.978     -0.207     0.595
H15   -1.955  1.201   -1.821  0.160      -0.334     -0.371
H16   2.753   -0.359  0.586   0.517      -0.019     0.293
H17   1.954   -0.211  -0.983  0.005      0.139      0.977
H18   0.620   -1.570  1.414   0.101      -0.218     -0.809
H19   1.640   -2.447  0.251   0.294      -0.043     0.076
H20   -1.658  -2.860  -0.834  1.675      0.155      1.590

**C=C[C@@H](S)S/C=C\c1ccccc1**

Energy above the relaxed shape: 2.337 eV

atom  x (Å)   y (Å)   z (Å)   Fx (eV/Å)  Fy (eV/Å)  Fz (eV/Å)
C1    -1.090  -2.627  -3.253  0.027      -0.031     -0.020
C2    -1.798  -1.870  -2.418  0.001      0.047      0.018
C3    -1.849  -0.383  -2.515  -0.177     0.054      0.098
S4    -3.578  0.120   -2.742  -0.048     -0.014     -0.071
S5    -1.240  0.410   -0.993  -1.233     0.017      -0.763
C6    0.440   -0.060  -1.099  -5.195     -0.241     -4.212
C7    1.088   0.160   -0.067  11.412     -3.496     -0.164
C8    1.265   0.562   1.216   -2.070     1.959      3.321
C9    2.229   0.168   2.155   0.185      -0.269     -0.410
C10   2.167   0.601   3.471   -0.049     0.026      -0.149
C11   1.142   1.449   3.879   -0.083     0.037      -0.065
C12   0.192   1.867   2.954   -0.075     0.189      0.047
C13   0.252   1.433   1.635   -0.029     0.509      1.215
H14   -0.528  -2.191  -4.069  -0.006     -0.003     0.007
H15   -1.059  -3.702  -3.144  0.002      0.005      -0.006
H16   -2.359  -2.310  -1.601  -0.007     0.001      0.004
H17   -1.251  -0.033  -3.354  0.011      0.009      -0.019
H18   -3.354  1.435   -2.621  0.001      -0.009     0.009
H19   0.713   -0.500  -2.050  0.397      0.065      0.328
H20   2.360   -0.338  -0.413  -3.041     1.225      0.888
H21   3.027   -0.492  1.842   -0.003     -0.030     -0.067
H22   2.918   0.278   4.179   0.005      -0.008     -0.043
H23   1.092   1.790   4.902   -0.007     -0.001     0.025
H24   -0.597  2.542   3.256   0.003      0.004      0.038
H25   -0.478  1.801   0.929   -0.021     -0.046     -0.006